**Calculated acidities (isolated molecules, 298.15 K, machine-learned potential, ±0.02 eV)**

N#CC(N)(CC=O)c1ccc([N+](=O)[O-])cc1

ion formed: atom, deprotonation enthalpy (eV)
- N#CC(N)([CH-]C=O)c1ccc([N+](=O)[O-])cc1: C, 14.592
- N#CC([NH-])(CC=O)c1ccc([N+](=O)[O-])cc1: N, 15.434

Cc1ccc(-c2cccc(OP(=O)(O)O)c2)cc1

- Cc1ccc(-c2cccc(OP(=O)([O-])O)c2)cc1: O, 13.937

O=S(=O)(O)OC=CCC(F)(F)F

- O=S(=O)([O-])OC=CCC(F)(F)F: O, 13.085

CS(=O)(=O)CC(=O)C(O)CCl

- CS(=O)(=O)[CH-]C(=O)C(O)CCl: C, 14.278
- CS(=O)(=O)CC(=O)C([O-])CCl: O, 15.013
- [CH2-]S(=O)(=O)CC(=O)C(O)CCl: C, 15.173

C=C(Nc1cnc2c(c1)CC(CCO)C2)[N+](=O)[O-]

- C=C([N-]c1cnc2c(c1)CC(CCO)C2)[N+](=O)[O-]: N, 14.653
- C=C(Nc1cnc2c(c1)CC(CC[O-])C2)[N+](=O)[O-]: O, 15.914

O=[N+]([O-])c1ccccc1S

- O=[N+]([O-])c1ccccc1[S-]: S, 14.331

NCC=CCC=O

- NCC=C[CH-]C=O: C, 15.153
- [NH-]CC=CCC=O: N, 16.824

CC(=O)OC=CC=CO

- CC(=O)OC=CC=C[O-]: O, 14.800
- [CH2-]C(=O)OC=CC=CO: C, 15.575

CC(C)(C)C(=O)CC=O

- CC(C)(C)C(=O)[CH-]C=O: C, 14.654

CNS(=O)(=O)c1onc(C(F)(F)F)c1CC(F)(F)F

- C[N-]S(=O)(=O)c1onc(C(F)(F)F)c1CC(F)(F)F: N, 14.169